Vibrations, computed (gas phase, harmonic)

**Cc1nc(Br)c[nH]1, C4H5BrN2**

Vibrational wavenumbers, cm⁻¹: 52, 167, 201, 289, 352, 391, 522, 640, 695, 696, 741, 961, 976, 1039, 1069, 1105, 1201, 1256, 1363, 1420, 1444, 1495, 1511, 1543, 1595, 3047, 3111, 3163, 3295, 3673
Zero-point energy: 2.419 eV
Entropy at 298.15 K (vibrations below 60 cm^-1 counted as 60): 355.6 J/(mol K)
Rotational constants (GHz): 6.357, 0.877, 0.775

**C[C@H](c1cncc2ccccc12)[C@H]1CC[C@@H]2CNCN[C@H]2CC1, C20H27N3**

Vibrational wavenumbers, cm⁻¹: 20, 36, 49, 64, 109, 133, 139, 174, 189, 198, 217, 240, 252, 267, 287, 309, 336, 343, 370, 377, 411, 424, 441, 463, 470, 482, 507, 511, 541, 552, 570, 617, 631, 640, 667, 726, 747, 753, 763, 802, 805, 808, 847, 858, 868, 874, 888, 912, 916, 936, 945, 962, 981, 981, 1002, 1009, 1016, 1025, 1042, 1049, 1057, 1064, 1085, 1095, 1116, 1122, 1131, 1140, 1144, 1159, 1169, 1174, 1179, 1190, 1208, 1230, 1243, 1247, 1274, 1277, 1287, 1295, 1301, 1312, 1323, 1336, 1345, 1358, 1364, 1370, 1374, 1386, 1391, 1395, 1399, 1403, 1408, 1411, 1416, 1418, 1425, 1450, 1479, 1484, 1486, 1487, 1488, 1491, 1496, 1504, 1506, 1512, 1517, 1543, 1617, 1628, 1668, 2970, 2987, 2998, 3010, 3012, 3016, 3019, 3020, 3033, 3038, 3046, 3047, 3061, 3069, 3074, 3081, 3111, 3119, 3123, 3144, 3177, 3186, 3196, 3202, 3210, 3483, 3504
Zero-point energy: 12.080 eV
Entropy at 298.15 K (vibrations below 60 cm^-1 counted as 60): 588.4 J/(mol K)
Rotational constants (GHz): 0.436, 0.144, 0.132

**O=C(/C=C/c1ccco1)OCF, C8H7FO3**

Vibrational wavenumbers, cm⁻¹: 40, 51, 80, 100, 108, 184, 217, 295, 339, 364, 487, 575, 604, 656, 699, 747, 760, 774, 830, 880, 890, 899, 947, 950, 1004, 1035, 1077, 1096, 1107, 1179, 1191, 1195, 1232, 1300, 1315, 1321, 1333, 1430, 1462, 1518, 1526, 1605, 1694, 1796, 3107, 3181, 3189, 3223, 3260, 3271, 3292
Zero-point energy: 3.807 eV
Entropy at 298.15 K (vibrations below 60 cm^-1 counted as 60): 437.7 J/(mol K)
Rotational constants (GHz): 3.679, 0.328, 0.310

**O=C(/C=C\c1ccco1)OCF, C8H7FO3**

Vibrational wavenumbers, cm⁻¹: 31, 54, 90, 98, 147, 201, 219, 289, 363, 412, 524, 607, 628, 642, 654, 748, 769, 770, 832, 859, 901, 912, 916, 972, 1009, 1043, 1077, 1095, 1119, 1171, 1188, 1194, 1214, 1237, 1295, 1320, 1414, 1455, 1472, 1516, 1522, 1607, 1670, 1791, 3105, 3169, 3180, 3215, 3264, 3288, 3310
Zero-point energy: 3.818 eV
Entropy at 298.15 K (vibrations below 60 cm^-1 counted as 60): 431.7 J/(mol K)
Rotational constants (GHz): 2.848, 0.406, 0.367

**CC(C)(C)[C@H](CS)C(=O)NCC(F)(F)F, C9H16F3NOS**

Vibrational wavenumbers, cm⁻¹: 18, 38, 43, 58, 71, 80, 148, 171, 197, 235, 255, 268, 271, 276, 279, 291, 314, 332, 365, 376, 402, 415, 453, 484, 515, 536, 575, 660, 676, 720, 756, 802, 825, 852, 883, 937, 954, 955, 964, 996, 1031, 1047, 1070, 1084, 1137, 1193, 1193, 1208, 1214, 1254, 1264, 1270, 1297, 1307, 1333, 1342, 1401, 1406, 1410, 1432, 1435, 1462, 1473, 1487, 1493, 1496, 1512, 1518, 1526, 1560, 1744, 2703, 3023, 3025, 3029, 3038, 3084, 3091, 3096, 3103, 3106, 3116, 3119, 3133, 3153, 3156, 3665
Zero-point energy: 6.799 eV
Entropy at 298.15 K (vibrations below 60 cm^-1 counted as 60): 556.3 J/(mol K)
Rotational constants (GHz): 0.744, 0.313, 0.254

**Cc1c[nH]c(C#N)n1, C5H5N3**

Vibrational wavenumbers, cm⁻¹: 110, 138, 151, 279, 332, 470, 546, 546, 562, 653, 707, 709, 773, 992, 1011, 1033, 1070, 1116, 1248, 1302, 1376, 1423, 1466, 1487, 1504, 1532, 1607, 2290, 3052, 3125, 3138, 3281, 3669
Zero-point energy: 2.647 eV
Entropy at 298.15 K (vibrations below 60 cm^-1 counted as 60): 349.2 J/(mol K)
Rotational constants (GHz): 6.522, 1.352, 1.127